Enthalpies of isomers (computed, gas phase, 298.15 K, from a machine-learned potential, ±1.2 kJ/mol)

C8H13N:

| isomer | enthalpy above the lowest of these (kJ/mol) |
| --- | --- |
| C#CC[C@H]1CC[C@@H]1CN | 163 |
| NCC1=C[C@H](C2CC2)C1 | 157 |
| CC#C[C@H]1CC[C@@H]1CN | 149 |
| NC=C(C1CC1)C1CC1 | 134 |
| C=C/C(=C\CN)C1CC1 | 121 |
| C=C(C)/C=C(\N)C1CC1 | 77 |
| C=CC[C@H]1CCC=C1N | 8 |
| NCC1=C[C@H]2CC[C@@H]1C2 | 0 |

C7H9N3O:

| isomer | enthalpy above the lowest of these (kJ/mol) |
| --- | --- |
| Cc1cc(C/C=N\O)cnn1 | 1 |
| Cc1cc(C/C=N/O)cnn1 | 0 |

C7H7NO4:

| isomer | enthalpy above the lowest of these (kJ/mol) |
| --- | --- |
| COC(=O)[C@H]1C[C@@H](C#N)OC1=O | 4 |
| COC(=O)[C@H]1C[C@H](C#N)OC1=O | 0 |

C14H26N2O2S:

| isomer | enthalpy above the lowest of these (kJ/mol) |
| --- | --- |
| C[C@H]1[C@H](S[C@@H](C)C(=O)CN(C)C)CCC[C@H]1C(N)=O | 6 |
| C[C@H]1[C@H](C(N)=O)CCC[C@@H]1S[C@@H](C)C(=O)CN(C)C | 2 |
| C[C@H]1[C@H](S[C@H](C)C(=O)CN(C)C)CCC[C@H]1C(N)=O | 1 |
| C[C@H]1[C@H](C(N)=O)CCC[C@@H]1S[C@H](C)C(=O)CN(C)C | 0 |

C11H14N4O:

| isomer | enthalpy above the lowest of these (kJ/mol) |
| --- | --- |
| c1cnnc(/N=N/[C@H]2C[C@@H]3CCOC[C@H]32)c1 | 33 |
| c1cnnc(/N=N/[C@H]2C[C@H]3CCOC[C@@H]32)c1 | 28 |
| c1cnnc(/N=N/[C@H]2C[C@H]3CCOC[C@H]32)c1 | 0 |

C14H24N4O4:

| isomer | enthalpy above the lowest of these (kJ/mol) |
| --- | --- |
| CCO[C@]1(C(=O)Nc2nnc[nH]2)[C@H](C)COCC[C@]1(C)CO | 20 |
| CCO[C@]1(C(=O)Nc2nnc[nH]2)[C@@H](C)COCC[C@@]1(C)CO | 14 |
| CCO[C@]1(C(=O)Nc2nnc[nH]2)[C@@H](C)COCC[C@]1(C)CO | 14 |
| CCO[C@]1(C(=O)Nc2nnc[nH]2)[C@H](C)COCC[C@@]1(C)CO | 0 |